## Calculated conformers of C(=N/[C@@H]1CCC[C@H]2C[C@@H]2C1)/c1ccc2cnccc2c1 (gas phase, atoms numbered as in the SMILES, hydrogens last, machine-learned potential, ±0.1 kcal/mol)

conformer	shape	energy above the lowest (kcal/mol)
1	C1-N2-C3-C4 -110°; N2-C1-C11-C12 -133°	0.00
2	C1-N2-C3-C4 -112°; N2-C1-C11-C12 49°	0.17
3	C1-N2-C3-C4 -120°; N2-C1-C11-C12 -53°	0.18
4	C1-N2-C3-C4 -111°; N2-C1-C11-C12 -128°	1.06